## Computed bond dissociation enthalpies (isolated molecules, 298.15 K, some bonds left out, ±2 kJ/mol)

### OC(O)Cc1ccncc1

bond,radicals formed,bond dissociation enthalpy (kJ/mol)
C-O,[OH] (hydroxyl radical) + O[CH]Cc1ccncc1,421.2
C-C,O[CH]O + [CH2]c1ccncc1,337.5
C-C,[CH2]C(O)O + [c]1ccncc1,437.2
O-H,[O]C(O)Cc1ccncc1 + [H] (hydrogen atom),447.0
C-H,O[C](O)Cc1ccncc1 + [H] (hydrogen atom),405.9
C-H,OC(O)[CH]c1ccncc1 + [H] (hydrogen atom),394.0
C-H,OC(O)Cc1[c]cncc1 + [H] (hydrogen atom),473.1
C-H,OC(O)Cc1c[c]ncc1 + [H] (hydrogen atom),449.8

### CC1CNCC1(F)CN

bond,radicals formed,bond dissociation enthalpy (kJ/mol)
C-C,[CH3] (methyl radical) + NCC1(F)[CH]CNC1,370.1
C-F,CC1CNC[C]1CN + [F] (fluorine atom),483.7
C-C,CC1CNC[C]1F + [CH2]N,357.8
C-N,[CH2]C1(F)CNCC1C + [NH2] (amino radical),360.8
C-H,[CH2]C1CNCC1(F)CN + [H] (hydrogen atom),424.7
C-H,C[C]1CNCC1(F)CN + [H] (hydrogen atom),399.6
C-H,CC1[CH]NCC1(F)CN + [H] (hydrogen atom),382.4
N-H,CC1C[N]CC1(F)CN + [H] (hydrogen atom),384.7
C-H,CC1CN[CH]C1(F)CN + [H] (hydrogen atom),370.7
C-H,CC1CNCC1(F)[CH]N + [H] (hydrogen atom),382.8
N-H,CC1CNCC1(F)C[NH] + [H] (hydrogen atom),419.7

### OC=CC=Cc1ccncc1

bond,radicals formed,bond dissociation enthalpy (kJ/mol)
C-O,[OH] (hydroxyl radical) + [CH]=CC=Cc1ccncc1,461.8
C-C,[CH]=CO + [CH]=Cc1ccncc1,497.0
C-C,[CH]=CC=CO + [c]1ccncc1,493.1
O-H,[O]C=CC=Cc1ccncc1 + [H] (hydrogen atom),307.2
C-H,O[C]=CC=Cc1ccncc1 + [H] (hydrogen atom),459.1
C-H,OC=[C]C=Cc1ccncc1 + [H] (hydrogen atom),424.0
C-H,OC=C[C]=Cc1ccncc1 + [H] (hydrogen atom),419.2
C-H,OC=CC=[C]c1ccncc1 + [H] (hydrogen atom),445.4
C-H,OC=CC=Cc1[c]cncc1 + [H] (hydrogen atom),473.4
C-H,OC=CC=Cc1c[c]ncc1 + [H] (hydrogen atom),448.7

### CC(=O)OC1CC(C(F)(F)F)CCC1=O

bond,radicals formed,bond dissociation enthalpy (kJ/mol)
C-C,[CH3] (methyl radical) + O=[C]OC1CC(C(F)(F)F)CCC1=O,402.7
C-O,C[C]=O (acetyl radical) + [O]C1CC(C(F)(F)F)CCC1=O,412.2
C-O,CC([O])=O + O=C1[CH]CC(C(F)(F)F)CC1,336.1
C-C,CC(=O)OC1C[CH]CCC1=O + F[C](F)F,415.8
C-F,CC(=O)OC1CC([C](F)F)CCC1=O + [F] (fluorine atom),534.2
C-H,[CH2]C(=O)OC1CC(C(F)(F)F)CCC1=O + [H] (hydrogen atom),419.3
C-H,CC(=O)O[C]1CC(C(F)(F)F)CCC1=O + [H] (hydrogen atom),375.9
C-H,CC(=O)OC1[CH]C(C(F)(F)F)CCC1=O + [H] (hydrogen atom),421.6
C-H,CC(=O)OC1C[C](C(F)(F)F)CCC1=O + [H] (hydrogen atom),418.8
C-H,CC(=O)OC1CC(C(F)(F)F)[CH]CC1=O + [H] (hydrogen atom),418.1
C-H,CC(=O)OC1CC(C(F)(F)F)C[CH]C1=O + [H] (hydrogen atom),397.5

### Cc1cnc(C(=O)O)cn1

bond,radicals formed,bond dissociation enthalpy (kJ/mol)
C-C,[CH3] (methyl radical) + O=C(O)c1cn[c]cn1,427.0
C-C,Cc1cn[c]cn1 + O=[C]O,424.6
C-H,[CH2]c1cnc(C(=O)O)cn1 + [H] (hydrogen atom),378.9
C-H,Cc1[c]nc(C(=O)O)cn1 + [H] (hydrogen atom),454.6
O-H,Cc1cnc(C([O])=O)cn1 + [H] (hydrogen atom),470.0
C-H,Cc1cnc(C(=O)O)[c]n1 + [H] (hydrogen atom),458.5

### C=CCC1CNC1=O

bond,radicals formed,bond dissociation enthalpy (kJ/mol)
C-C,[CH]=C (vinyl radical) + [CH2]C1CNC1=O,419.7
C-C,[CH2]C=C (allyl radical) + O=C1[CH]CN1,320.5
C-H,[CH]=CCC1CNC1=O + [H] (hydrogen atom),467.2
C-H,C=[C]CC1CNC1=O + [H] (hydrogen atom),452.5
C-H,C=C[CH]C1CNC1=O + [H] (hydrogen atom),359.5
C-H,C=CC[C]1CNC1=O + [H] (hydrogen atom),410.5
C-H,C=CCC1[CH]NC1=O + [H] (hydrogen atom),412.4
N-H,C=CCC1C[N]C1=O + [H] (hydrogen atom),453.0

### NCS(=O)(=O)NCC=O

bond,radicals formed,bond dissociation enthalpy (kJ/mol)
C-N,[NH2] (amino radical) + [CH2]S(=O)(=O)NCC=O,374.3
C-S,[CH2]N + O=CCN[S](=O)=O,288.6
N-S,NC[S](=O)=O + [NH]CC=O,301.6
C-N,[NH]S(=O)(=O)CN + [CH2]C=O,338.1
C-C,[CH2]NS(=O)(=O)CN + [CH]=O (formyl radical),327.9
N-H,[NH]CS(=O)(=O)NCC=O + [H] (hydrogen atom),427.0
C-H,N[CH]S(=O)(=O)NCC=O + [H] (hydrogen atom),377.2
N-H,NCS(=O)(=O)[N]CC=O + [H] (hydrogen atom),440.3
C-H,NCS(=O)(=O)N[CH]C=O + [H] (hydrogen atom),336.7
C-H,NCS(=O)(=O)NC[C]=O + [H] (hydrogen atom),379.7